Distorted molecules, calculated positions (Å) and forces (eV/Å, ±0.009). Atoms in the order of the SMILES, hydrogens last

O=C(O)CC(=O)OC(F)(F)F

Energy above the relaxed shape: 0.76 eV

Positions:
O1 2.05 0.07 -0.43
C2 1.47 -0.96 -0.60
O3 1.93 -1.97 -1.35
C4 0.13 -1.31 0.00
C5 -0.44 -0.14 0.75
O6 -0.48 0.00 1.93
O7 -0.93 0.77 -0.16
C8 -1.43 1.96 0.32
F9 -1.80 2.66 -0.73
F10 -2.49 1.77 1.09
F11 -0.63 2.55 0.91
H12 2.79 -1.69 -1.69
H13 0.26 -2.14 0.69
H14 -0.55 -1.63 -0.80

Forces:
O1 0.04 0.02 0.00
C2 -0.06 -0.03 0.01
O3 0.06 0.02 -0.02
C4 0.00 -0.05 -0.02
C5 -0.13 0.15 -0.23
O6 0.02 0.01 0.07
O7 -0.10 -1.03 -0.41
C8 -5.96 -4.50 -4.43
F9 -0.69 0.07 -1.00
F10 -1.10 -0.48 0.11
F11 7.93 5.80 5.87
H12 -0.04 -0.02 0.02
H13 0.01 0.01 -0.01
H14 0.02 0.02 0.03

C#CN1C[C@@H]1OC

Energy above the relaxed shape: 0.16 eV

Positions:
C1 2.82 0.59 -0.64
C2 1.62 0.68 -0.58
N3 0.27 0.82 -0.49
C4 -0.52 0.26 -1.62
C5 -0.49 -0.43 -0.33
O6 -1.60 -0.36 0.46
C7 -1.25 -0.36 1.84
H8 3.88 0.54 -0.68
H9 0.04 -0.16 -2.45
H10 -1.39 0.85 -1.86
H11 0.18 -1.42 -0.21
H12 -0.64 0.51 2.08
H13 -2.17 -0.34 2.40
H14 -0.69 -1.27 2.10

Forces:
C1 -0.01 0.00 0.00
C2 0.04 0.02 0.00
N3 0.02 -0.09 0.04
C4 -0.01 -0.06 0.01
C5 1.32 -2.00 0.30
O6 0.15 -0.07 -0.08
C7 -0.03 0.02 0.04
H8 -0.01 0.00 0.00
H9 0.01 0.00 -0.01
H10 0.00 0.01 -0.01
H11 -1.48 2.19 -0.27
H12 0.00 -0.01 0.00
H13 0.02 0.01 -0.02
H14 0.01 -0.01 -0.01